**Isomers (computed, isolated molecules, 298.15 K)**

**C4H11N3 (±0.3 kcal/mol)**

isomer	enthalpy above the lowest of these (kcal/mol)
NC1CNCNC1	0.0
NCN1CCNC1	8.9
N[C@H]1CCN(N)C1	18.7
NN1CCNCC1	21.1
NN[C@H]1CCNC1	22.6

**C6H11N3O (±0.5 kcal/mol)**

isomer	enthalpy above the lowest of these (kcal/mol)
CC[C@H](CO)c1nc[nH]n1	0.0
CC(C)Oc1ncnn1C	3.6
CNCc1nc[nH]c1OC	18.8
C[C@H](CCO)c1c[nH]nn1	18.9
N#C[C@H]1CCO[C@H](NN)C1	25.1

**C7H7ClN2O2 (±0.2 kcal/mol)**

isomer	enthalpy above the lowest of these (kcal/mol)
N#CC[C@H]1C(=O)NC(=O)[C@@H]1CCl	0.0
N#CC[C@H]1C(=O)NC(=O)[C@H]1CCl	1.4

**C7H11NO3S (±0.2 kcal/mol)**

isomer	enthalpy above the lowest of these (kcal/mol)
C=C(C)[C@H]1C(=O)N[C@@H]1S(C)(=O)=O	0.0
C=C(C)[C@H]1C(=O)N[C@H]1S(C)(=O)=O	1.4

**C8H15NOSi (±0.5 kcal/mol)**

isomer	enthalpy above the lowest of these (kcal/mol)
C[Si](C)(C)c1ccc(CO)[nH]1	0.0
C=C[C@H]1NC(=O)[C@@H]1[Si](C)(C)C	11.9
C=C[C@H]1C(=O)N[C@@H]1[Si](C)(C)C	18.2
C=C/C=C(\N)C(=O)[Si](C)(C)C	19.4
CC#C[C@H](C[Si](C)(C)C)N=O	83.3

**C9H14S (±0.2 kcal/mol)**

isomer	enthalpy above the lowest of these (kcal/mol)
C=C(C)/C=C/[C@H]1C[C@H]1SC	0.0
C=C(C)/C=C/[C@H]1C[C@@H]1SC	1.1
C=C(C)/C=C\[C@H]1C[C@@H]1SC	3.7
C=C(C)/C=C\[C@H]1C[C@H]1SC	3.9

**C10H21N3O2 (±0.2 kcal/mol)**

isomer	enthalpy above the lowest of these (kcal/mol)
C=CNC[C@]1(N(C)CO)NCC[C@@H]1OC	0.0
C=CNC[C@]1(N(C)CO)NCC[C@H]1OC	2.7

**C6H7F3O2S (±0.2 kcal/mol)**

isomer	enthalpy above the lowest of these (kcal/mol)
CS/C=C/C(=O)COC(F)(F)F	0.0
CS/C=C\C(=O)COC(F)(F)F	3.6